## Computed reaction enthalpies from bond strengths (isolated molecules, 298.15 K, bond dissociation enthalpies in kJ/mol, ±2 kJ/mol)

C#CC=CN(C)CC#C + C → C#CC=CC + C#CCNC: ΔH 19.5 kJ/mol
  broken: C-N in C#CC=CN(C)CC#C 421.1, C-H in C 438.0
  formed: C-C in C#CC=CC 437.4, N-H in C#CCNC 402.2

C#CCN(C)C=C + [H][H] → C#C + C=CN(C)C: ΔH -24.6 kJ/mol
  broken: C-C in C#CCN(C)C=C 476.9, H-H in [H][H] 435.4
  formed: C-H in C#C 557.2, C-H in C=CN(C)C 379.7